Tautomeric equilibria, calculated (isolated molecules, 298.15 K, ±1.7 kJ/mol)

tautomer A: tautomer B; ΔH (A to B) (kJ/mol); ΔG (A to B) (kJ/mol)
CC(C)(C)CC(=O)NO: CC(C)(C)CC(O)=NO; 8.3; 7.8
CC(C)(C)CC(=O)NO: CC(C)(C)C=C(O)NO; 101.4; 100.2
CC(C)(C)CC(=O)NO: CC(C)(C)CC(O)N=O; 108.3; 108.1